## Bond dissociation enthalpy by substituent (calculated, gas phase, 298.15 K, machine-learned potential, ±0.5 kcal/mol)

substituent	molecule	product	bond dissociation enthalpy (kcal/mol)
phenyl	c1ccc(-c2ccccn2)cc1 (2-phenylpyridine)	[c]1cccc(-c2ccccc2)n1 + [H]	106.8
cyclopropyl	c1ccc(C2CC2)nc1 (2-cyclopropylpyridine)	[c]1cccc(C2CC2)n1 + [H]	107.0
benzyl	c1ccc(Cc2ccccn2)cc1 (2-benzylpyridine)	[c]1cccc(Cc2ccccc2)n1 + [H]	107.1
methoxycarbonyl	COC(=O)c1ccccn1 (2-methoxycarbonylpyridine)	COC(=O)c1ccc[c]n1 + [H]	107.5
formyl	O=Cc1ccccn1 (2-formylpyridine)	O=Cc1ccc[c]n1 + [H]	108.1
trifluoromethyl	FC(F)(F)c1ccccn1 (2-trifluoromethylpyridine)	FC(F)(F)c1ccc[c]n1 + [H]	108.2
acetoxy	CC(=O)Oc1ccccn1 (2-acetoxypyridine)	CC(=O)Oc1ccc[c]n1 + [H]	108.3
cyano	N#Cc1ccccn1 (2-cyanopyridine)	N#Cc1ccc[c]n1 + [H]	108.3
chloro	Clc1ccccn1 (2-chloropyridine)	Clc1ccc[c]n1 + [H]	108.3
fluoro	Fc1ccccn1 (2-fluoropyridine)	Fc1ccc[c]n1 + [H]	108.8
nitro	O=[N+]([O-])c1ccccn1 (2-nitropyridine)	O=[N+]([O-])c1ccc[c]n1 + [H]	108.9
carboxy	O=C(O)c1ccccn1 (2-carboxypyridine)	O=C(O)c1ccc[c]n1 + [H]	109.2

substituent	molecule	product	bond dissociation enthalpy (kcal/mol)
carbamoyl	COC(=O)c1c[nH]c2cc(C(N)=O)ccc12	COC(=O)c1c[nH]c2cc(C(N)=O)[c]cc12 + [H]	111.0
isopropyl	COC(=O)c1c[nH]c2cc(C(C)C)ccc12	COC(=O)c1c[nH]c2cc(C(C)C)[c]cc12 + [H]	112.2
methylthio	COC(=O)c1c[nH]c2cc(SC)ccc12	COC(=O)c1c[nH]c2cc(SC)[c]cc12 + [H]	112.4
aminomethyl	COC(=O)c1c[nH]c2cc(CN)ccc12	COC(=O)c1c[nH]c2cc(CN)[c]cc12 + [H]	112.8
ethyl	CCc1ccc2c(C(=O)OC)c[nH]c2c1	CCc1[c]cc2c(C(=O)OC)c[nH]c2c1 + [H]	112.8
methyl	COC(=O)c1c[nH]c2cc(C)ccc12	COC(=O)c1c[nH]c2cc(C)[c]cc12 + [H]	112.8
methoxy	COC(=O)c1c[nH]c2cc(OC)ccc12	COC(=O)c1c[nH]c2cc(OC)[c]cc12 + [H]	113.0
mercapto	COC(=O)c1c[nH]c2cc(S)ccc12	COC(=O)c1c[nH]c2cc(S)[c]cc12 + [H]	113.1
hydroxy	COC(=O)c1c[nH]c2cc(O)ccc12	COC(=O)c1c[nH]c2cc(O)[c]cc12 + [H]	113.4
methoxycarbonyl	COC(=O)c1ccc2c(C(=O)OC)c[nH]c2c1	COC(=O)c1[c]cc2c(C(=O)OC)c[nH]c2c1 + [H]	113.9
carboxy	COC(=O)c1c[nH]c2cc(C(=O)O)ccc12	COC(=O)c1c[nH]c2cc(C(=O)O)[c]cc12 + [H]	114.1
nitro	COC(=O)c1c[nH]c2cc([N+](=O)[O-])ccc12	COC(=O)c1c[nH]c2cc([N+](=O)[O-])[c]cc12 + [H]	115.6

substituent	molecule	product	bond dissociation enthalpy (kcal/mol)
carbamoyl	C#CCC(=N)OCC(N)=O	C#CC[C]=N + NC(=O)C[O]	99.0
isopropyl	C#CCC(=N)OCC(C)C	C#CC[C]=N + CC(C)C[O]	100.7
nitro	C#CCC(=N)OC[N+](=O)[O-]	C#CC[C]=N + [O]C[N+](=O)[O-]	100.8
4-nitrophenyl	C#CCC(=N)OCc1ccc([N+](=O)[O-])cc1	C#CC[C]=N + [O]Cc1ccc([N+](=O)[O-])cc1	100.9
H	C#CCC(=N)OC	C#CC[C]=N + C[O]	101.0
hydroxymethyl	C#CCC(=N)OCCO	C#CC[C]=N + [O]CCO	101.8